Calculated conformers (isolated molecules, atoms numbered as in the SMILES, hydrogens last, from a machine-learned potential, ±0.1 kcal/mol)

CSCNC(=O)CBr:

{"conformer": "1", "shape": "C1-S2-C3-N4 -64°; S2-C3-N4-C5 105°; C3-N4-C5-O6 5°; N4-C5-C7-Br8 10°", "relative_energy_kcal_per_mol": 0.00}
{"conformer": "2", "shape": "C1-S2-C3-N4 65°; S2-C3-N4-C5 -106°; C3-N4-C5-O6 -6°; N4-C5-C7-Br8 -15°", "relative_energy_kcal_per_mol": 0.02}
{"conformer": "3", "shape": "C1-S2-C3-N4 178°; S2-C3-N4-C5 101°; C3-N4-C5-O6 6°; N4-C5-C7-Br8 4°", "relative_energy_kcal_per_mol": 2.79}
{"conformer": "4", "shape": "C1-S2-C3-N4 -61°; S2-C3-N4-C5 -73°; C3-N4-C5-O6 169°; N4-C5-C7-Br8 -72°", "relative_energy_kcal_per_mol": 4.43}

CSCNC(=O)CC#N:

{"conformer": "1", "shape": "C1-S2-C3-N4 -66°; S2-C3-N4-C5 106°; C3-N4-C5-O6 4°; N4-C5-C7-C8 4°", "relative_energy_kcal_per_mol": 0.00}
{"conformer": "2", "shape": "C1-S2-C3-N4 -67°; S2-C3-N4-C5 108°; C3-N4-C5-O6 4°; N4-C5-C7-C8 9°", "relative_energy_kcal_per_mol": 0.03}